Proton affinities, calculated (isolated molecules, 298.15 K, ±0.5 kcal/mol)

COc1ccc(C(C(=O)O)C(=O)O)cc1:

ion formed                       atom  proton affinity (kcal/mol)
COc1ccc(C(C(=O)O)C(O)=[OH+])cc1  O     207.1
C[OH+]c1ccc(C(C(=O)O)C(=O)O)cc1  O     187.6

CP(C)C(C(=O)O)C(=O)O:

ion formed                atom  proton affinity (kcal/mol)
C[PH+](C)C(C(=O)O)C(=O)O  P     220.8
CP(C)C(C(=O)O)C(O)=[OH+]  O     203.4

CS(=O)(=O)C(C(=O)O)C(=O)O:

ion formed                     atom  proton affinity (kcal/mol)
CS(=O)(=O)C(C(=O)O)C(O)=[OH+]  O     194.0
CS(=O)(=[OH+])C(C(=O)O)C(=O)O  O     192.2